Enthalpies of isomers of C18H16, computed (gas phase, 298.15 K, machine-learned potential, ±0.3 kcal/mol):

isomer: ΔH relative to the lowest isomer listed (kcal/mol)
- CC#C/C=C/c1cccc(Cc2ccccc2)c1: 1.3
- CC#C/C=C\c1cccc(Cc2ccccc2)c1: 0.0